Relaxed molecules, calculated positions (Å). Atoms in the order of the SMILES, hydrogens last

**N#CCC(=O)C(=O)Cc1ccc(F)cc1**

Bonds of each atom but hydrogen, with their lengths:
N1: C2 1.155
C2: N1 1.155, C3 1.457
C3: C2 1.457, C4 1.517, H16 1.089, H17 1.092
C4: C3 1.517, O5 1.204, C6 1.537
O5: C4 1.204
C6: C4 1.537, O7 1.210, C8 1.505
O7: C6 1.210
C8: C6 1.505, C9 1.514, H18 1.087, H19 1.088
C9: C8 1.514, C10 1.394, C15 1.393
C10: C9 1.394, C11 1.388, H20 1.083
C11: C10 1.388, C12 1.383, H21 1.080
C12: C11 1.383, F13 1.342, C14 1.382
F13: C12 1.342
C14: C12 1.382, C15 1.391, H22 1.080
C15: C9 1.393, C14 1.391, H23 1.081

Double bonds: C4=O5, C6=O7
Triple bond: N1#C2
Aromatic bonds: C9:C10, C9:C15, C10:C11, C11:C12, C12:C14, C14:C15

N1: at (-0.686, 4.226, -2.769)
C2: at (-0.029, 3.631, -2.029)
C3: at (0.801, 2.890, -1.088)
C4: at (0.798, 1.398, -1.364)
O5: at (0.193, 0.874, -2.263)
C6: at (1.676, 0.571, -0.412)
O7: at (2.441, 1.150, 0.325)
C8: at (1.484, -0.921, -0.449)
C9: at (0.219, -1.261, 0.311)
C10: at (0.235, -1.293, 1.705)
C11: at (-0.918, -1.577, 2.424)
C12: at (-2.086, -1.823, 1.725)
F13: at (-3.205, -2.099, 2.412)
C14: at (-2.141, -1.790, 0.344)
C15: at (-0.977, -1.503, -0.361)
H16: at (1.828, 3.251, -1.120)
H17: at (0.456, 3.058, -0.066)
H18: at (1.399, -1.251, -1.481)
H19: at (2.354, -1.378, 0.019)
H20: at (1.159, -1.097, 2.234)
H21: at (-0.921, -1.613, 3.503)
H22: at (-3.076, -1.983, -0.160)
H23: at (-1.003, -1.460, -1.441)

**C=C[C@H](F)O/C=C\c1ccc(F)cc1**

Bonds of each atom but hydrogen, with their lengths:
C1: C2 1.329, H15 1.079, H16 1.082
C2: C1 1.329, C3 1.485, H17 1.082
C3: C2 1.485, F4 1.384, O5 1.388, H18 1.093
F4: C3 1.384
O5: C3 1.388, C6 1.370
C6: O5 1.370, C7 1.336, H19 1.081
C7: C6 1.336, C8 1.462, H20 1.082
C8: C7 1.462, C9 1.401, C14 1.402
C9: C8 1.401, C10 1.387, H21 1.081
C10: C9 1.387, C11 1.383, H22 1.080
C11: C10 1.383, F12 1.344, C13 1.383
F12: C11 1.344
C13: C11 1.383, C14 1.388, H23 1.081
C14: C8 1.402, C13 1.388, H24 1.077

Double bonds: C1=C2, C6=C7
Aromatic bonds: C8:C9, C8:C14, C9:C10, C10:C11, C11:C13, C13:C14

C3 [C@H]: H18, F4, O5 anticlockwise seen from C2
C6=C7 Z: O5 and C8 on the same side

C1: at (-0.375, 4.065, 1.887)
C2: at (0.438, 3.223, 1.257)
C3: at (0.889, 1.950, 1.874)
F4: at (2.260, 1.982, 2.059)
O5: at (0.585, 0.905, 1.012)
C6: at (0.783, -0.344, 1.540)
C7: at (0.513, -1.471, 0.875)
C8: at (-0.016, -1.658, -0.475)
C9: at (-0.204, -2.970, -0.929)
C10: at (-0.709, -3.239, -2.193)
C11: at (-1.029, -2.171, -3.011)
F12: at (-1.521, -2.416, -4.237)
C13: at (-0.858, -0.860, -2.606)
C14: at (-0.351, -0.606, -1.339)
H15: at (-0.694, 4.988, 1.429)
H16: at (-0.743, 3.850, 2.881)
H17: at (0.816, 3.423, 0.263)
H18: at (0.449, 1.783, 2.860)
H19: at (1.189, -0.365, 2.542)
H20: at (0.723, -2.376, 1.430)
H21: at (0.052, -3.794, -0.277)
H22: at (-0.855, -4.250, -2.543)
H23: at (-1.121, -0.056, -3.279)
H24: at (-0.217, 0.413, -1.018)

**C#CCC/C(=N/CCC(C)=O)OC**

Bonds of each atom but hydrogen, with their lengths:
C1: C2 1.205, H14 1.061
C2: C1 1.205, C3 1.462
C3: C2 1.462, C4 1.525, H15 1.089, H16 1.089
C4: C3 1.525, C5 1.501, H17 1.091, H18 1.092
C5: C4 1.501, N6 1.267, O12 1.362
N6: C5 1.267, C7 1.456
C7: N6 1.456, C8 1.528, H19 1.090, H20 1.092
C8: C7 1.528, C9 1.515, H21 1.088, H22 1.094
C9: C8 1.515, C10 1.507, O11 1.212
C10: C9 1.507, H23 1.086, H24 1.091, H25 1.090
O11: C9 1.212
O12: C5 1.362, C13 1.422
C13: O12 1.422, H26 1.089, H27 1.089, H28 1.085

Double bonds: C5=N6, C9=O11
Triple bond: C1#C2

C5=N6 Z: O12 and C7 on the same side

C1: at (3.770, -0.553, -3.118)
C2: at (2.796, -0.218, -2.492)
C3: at (1.635, 0.180, -1.698)
C4: at (1.843, -0.150, -0.224)
C5: at (0.674, 0.264, 0.622)
N6: at (-0.320, 0.864, 0.115)
C7: at (-1.435, 1.202, 0.988)
C8: at (-2.355, -0.005, 1.162)
C9: at (-2.751, -0.631, -0.159)
C10: at (-3.280, 0.291, -1.227)
O11: at (-2.648, -1.825, -0.342)
O12: at (0.711, -0.017, 1.954)
C13: at (1.840, -0.687, 2.500)
H14: at (4.619, -0.847, -3.683)
H15: at (1.451, 1.247, -1.813)
H16: at (0.742, -0.326, -2.061)
H17: at (2.748, 0.340, 0.139)
H18: at (2.012, -1.223, -0.113)
H19: at (-1.980, 2.020, 0.517)
H20: at (-1.100, 1.541, 1.970)
H21: at (-1.871, -0.773, 1.761)
H22: at (-3.267, 0.311, 1.676)
H23: at (-3.692, -0.296, -2.043)
H24: at (-2.458, 0.905, -1.597)
H25: at (-4.039, 0.960, -0.822)
H26: at (1.964, -1.677, 2.064)
H27: at (2.752, -0.108, 2.366)
H28: at (1.633, -0.788, 3.560)

**O=C(CCO)CCC(=O)c1ccc(Cl)cc1**

Bonds of each atom but hydrogen, with their lengths:
O1: C2 1.216
C2: O1 1.216, C3 1.505, C6 1.514
C3: C2 1.505, C4 1.517, H17 1.093, H18 1.094
C4: C3 1.517, O5 1.415, H19 1.093, H20 1.088
O5: C4 1.415, H21 0.961
C6: C2 1.514, C7 1.516, H22 1.093, H23 1.088
C7: C6 1.516, C8 1.514, H24 1.092, H25 1.092
C8: C7 1.514, O9 1.217, C10 1.489
O9: C8 1.217
C10: C8 1.489, C11 1.397, C16 1.395
C11: C10 1.397, C12 1.385, H26 1.081
C12: C11 1.385, C13 1.392, H27 1.080
C13: C12 1.392, Cl14 1.728, C15 1.388
Cl14: C13 1.728
C15: C13 1.388, C16 1.388, H28 1.079
C16: C10 1.395, C15 1.388, H29 1.080

Double bonds: O1=C2, C8=O9
Aromatic bonds: C10:C11, C10:C16, C11:C12, C12:C13, C13:C15, C15:C16

O1: at (-1.956, 0.335, 1.313)
C2: at (-1.201, -0.369, 1.956)
C3: at (-1.665, -1.633, 2.628)
C4: at (-3.140, -1.908, 2.403)
O5: at (-3.958, -0.888, 2.943)
C6: at (0.249, 0.024, 2.147)
C7: at (0.781, 0.774, 0.942)
C8: at (0.796, -0.118, -0.281)
O9: at (0.431, -1.276, -0.204)
C10: at (1.265, 0.449, -1.576)
C11: at (1.285, -0.383, -2.698)
C12: at (1.711, 0.096, -3.926)
C13: at (2.121, 1.422, -4.027)
Cl14: at (2.656, 2.029, -5.554)
C15: at (2.109, 2.268, -2.927)
C16: at (1.680, 1.775, -1.702)
H17: at (-1.051, -2.451, 2.242)
H18: at (-1.447, -1.551, 3.697)
H19: at (-3.327, -2.029, 1.333)
H20: at (-3.423, -2.832, 2.902)
H21: at (-3.784, -0.106, 2.413)
H22: at (0.291, 0.660, 3.035)
H23: at (0.844, -0.864, 2.351)
H24: at (0.152, 1.642, 0.732)
H25: at (1.791, 1.146, 1.124)
H26: at (0.958, -1.407, -2.588)
H27: at (1.729, -0.539, -4.799)
H28: at (2.432, 3.292, -3.034)
H29: at (1.669, 2.437, -0.849)